## Computed deprotonation enthalpies (isolated molecules, 298.15 K, ±0.5 kcal/mol)

### O=C(C=CO)Cc1ccco1

ion formed	atom	deprotonation enthalpy (kcal/mol)
O=C(C=C[O-])Cc1ccco1	O	338.0
O=C(C=CO)[CH-]c1ccco1	C	340.1

### O=C(O)CC(=O)C=CO

ion formed	atom	deprotonation enthalpy (kcal/mol)
O=C(O)CC(=O)C=C[O-]	O	321.1
O=C(O)[CH-]C(=O)C=CO	C	324.0
O=C([O-])CC(=O)C=CO	O	333.8